Distorted molecules: computed positions (Å), displacements from the relaxed shape (Å), forces (eV/Å, ±0.009) and work on the way back, half of force times distance (eV); atoms in the order of the SMILES, hydrogens last

O=P(O)(O)OC[C@@H](O)c1ccc(C(F)(F)F)cc1

O1: at (2.978, 1.949, 2.409); moved by (0.010, 0.013, -0.002); force (0.020, -0.168, 0.767); work (0.002)
P2: at (3.388, 2.097, 1.025); moved by (0.000, 0.004, 0.007); force (0.426, -0.280, -0.632); work (0.003)
O3: at (2.840, 3.379, 0.330); moved by (-0.046, -0.036, 0.007); force (-0.227, 1.533, 0.333); work (0.021)
O4: at (4.953, 2.099, 0.771); moved by (0.006, -0.007, -0.045); force (0.285, -0.503, 1.661); work (0.035)
O5: at (2.947, 0.991, 0.025); moved by (0.006, 0.006, 0.011); force (-0.101, -0.626, -0.167); work (0.003)
C6: at (1.576, 0.693, -0.285); moved by (0.019, -0.045, 0.029); force (-0.432, 2.425, -0.652); work (0.068)
C7: at (0.849, -0.071, 0.768); moved by (0.006, 0.003, 0.005); force (-0.357, -1.329, 0.760); work (0.001)
O8: at (0.511, 0.722, 1.906); moved by (-0.021, 0.021, 0.013); force (-0.469, -0.821, -1.171); work (0.011)
C9: at (-0.445, -0.603, 0.139); moved by (-0.003, 0.010, -0.039); force (-0.504, 1.114, 1.861); work (0.030)
C10: at (-1.708, -0.083, 0.552); moved by (-0.035, 0.000, 0.002); force (2.113, -0.224, -0.285); work (0.037)
C11: at (-2.839, -0.587, -0.026); moved by (0.004, -0.021, -0.004); force (-2.624, 1.724, 1.020); work (0.025)
C12: at (-2.770, -1.569, -0.967); moved by (0.015, 0.012, 0.002); force (-0.888, -0.941, -1.043); work (0.013)
C13: at (-4.029, -2.075, -1.654); moved by (0.020, -0.018, -0.035); force (-1.482, 1.009, 1.105); work (0.043)
F14: at (-3.936, -3.307, -2.128); moved by (-0.001, -0.002, -0.041); force (0.069, 0.088, 0.161); work (0.003)
F15: at (-5.100, -2.039, -0.745); moved by (-0.016, 0.002, 0.028); force (1.432, -0.306, -1.215); work (0.029)
F16: at (-4.433, -1.283, -2.679); moved by (-0.042, 0.000, -0.019); force (0.474, -0.424, 0.532); work (0.015)
C17: at (-1.549, -2.092, -1.316); moved by (0.011, 0.029, 0.029); force (-1.233, -2.318, -2.044); work (0.070)
C18: at (-0.408, -1.638, -0.756); moved by (-0.013, -0.001, 0.011); force (1.425, 0.268, -0.114); work (0.010)
H19: at (2.700, 4.128, 0.952); moved by (0.002, 0.021, -0.012); force (0.156, -0.872, -0.657); work (0.005)
H20: at (5.386, 1.729, 1.589); moved by (-0.011, -0.003, 0.011); force (-0.521, 0.612, -1.329); work (0.005)
H21: at (1.039, 1.668, -0.484); moved by (0.001, -0.016, -0.017); force (0.431, -0.860, 0.441); work (-0.003)
H22: at (1.573, 0.214, -1.245); moved by (-0.018, 0.028, 0.004); force (0.262, -0.634, -0.200); work (0.012)
H23: at (1.503, -0.953, 1.074); moved by (0.011, -0.037, 0.043); force (-0.792, 0.906, -0.273); work (0.027)
H24: at (1.339, 1.000, 2.277); moved by (-0.013, -0.046, -0.003); force (0.819, 0.537, 0.668); work (0.019)
H25: at (-1.718, 0.697, 1.294); moved by (-0.012, 0.001, -0.003); force (-0.131, 0.031, 0.053); work (-0.001)
H26: at (-3.843, -0.142, 0.265); moved by (-0.043, 0.017, -0.009); force (1.392, -0.761, -0.410); work (0.035)
H27: at (-1.554, -2.936, -2.056); moved by (-0.034, -0.019, 0.017); force (0.252, 0.992, 0.820); work (0.007)
H28: at (0.539, -2.050, -1.060); moved by (-0.018, 0.020, -0.012); force (0.204, -0.170, 0.013); work (0.004)

Sum of the work: 0.529 eV. Energy above the relaxed shape: 0.540 eV

CCC(=O)SC[Si](C)(C)C

C1: at (-2.261, -2.065, 2.008); moved by (0.000, 0.000, 0.000); force (-0.008, 0.022, 0.000); work (0.000)
C2: at (-2.770, -1.818, 0.590); moved by (0.000, 0.000, 0.000); force (-0.007, -0.012, 0.009); work (0.000)
C3: at (-1.628, -1.386, -0.296); moved by (0.000, 0.000, 0.000); force (0.041, -0.059, 0.004); work (0.000)
O4: at (-0.721, -2.121, -0.611); moved by (0.000, 0.000, 0.000); force (-0.068, -0.018, 0.033); work (0.000)
S5: at (-1.722, 0.311, -0.785); moved by (0.000, 0.000, 0.000); force (0.152, -0.074, -0.123); work (0.000)
C6: at (-0.154, 0.469, -1.668); moved by (0.000, 0.000, 0.000); force (0.611, -3.048, -1.353); work (0.000)
Si7: at (1.261, 1.037, -0.555); moved by (0.000, 0.000, 0.000); force (0.050, -0.168, -0.081); work (0.000)
C8: at (2.819, 1.034, -1.584); moved by (0.000, 0.000, 0.000); force (0.003, 0.007, 0.020); work (0.000)
C9: at (1.435, -0.120, 0.894); moved by (0.000, 0.000, 0.000); force (0.011, -0.008, 0.009); work (0.000)
C10: at (0.879, 2.764, 0.042); moved by (0.000, 0.000, 0.000); force (-0.022, 0.017, -0.019); work (0.000)
H11: at (-1.458, -2.799, 1.997); moved by (0.000, 0.000, 0.000); force (0.002, -0.007, 0.001); work (0.000)
H12: at (-3.063, -2.435, 2.644); moved by (0.000, 0.000, 0.000); force (0.001, 0.003, -0.005); work (0.000)
H13: at (-1.878, -1.143, 2.445); moved by (0.000, 0.000, 0.000); force (0.001, -0.013, 0.001); work (0.000)
H14: at (-3.556, -1.062, 0.586); moved by (0.000, 0.000, 0.000); force (0.008, -0.003, -0.003); work (0.000)
H15: at (-3.174, -2.738, 0.167); moved by (0.000, 0.000, 0.000); force (0.001, 0.004, -0.002); work (0.000)
H16: at (-0.327, 1.180, -2.477); moved by (0.000, 0.000, 0.000); force (0.006, -0.139, -0.082); work (0.000)
H17: at (0.098, -0.702, -2.196); moved by (0.042, -0.194, -0.089); force (-0.753, 3.475, 1.579); work (0.423)
H18: at (2.726, 1.692, -2.450); moved by (0.000, 0.000, 0.000); force (0.003, 0.000, 0.002); work (0.000)
H19: at (3.674, 1.374, -0.997); moved by (0.000, 0.000, 0.000); force (-0.004, 0.005, -0.009); work (0.000)
H20: at (3.044, 0.030, -1.948); moved by (0.000, 0.000, 0.000); force (-0.009, 0.008, 0.005); work (0.000)
H21: at (0.531, -0.125, 1.504); moved by (0.000, 0.000, 0.000); force (-0.010, -0.003, 0.007); work (0.000)
H22: at (2.264, 0.192, 1.531); moved by (0.000, 0.000, 0.000); force (0.002, 0.000, -0.001); work (0.000)
H23: at (1.619, -1.143, 0.563); moved by (0.000, 0.000, 0.000); force (-0.005, 0.018, -0.003); work (0.000)
H24: at (-0.067, 2.790, 0.583); moved by (0.000, 0.000, 0.000); force (-0.009, 0.001, 0.005); work (0.000)
H25: at (1.658, 3.123, 0.716); moved by (0.000, 0.000, 0.000); force (0.011, -0.008, 0.001); work (0.000)
H26: at (0.811, 3.467, -0.790); moved by (0.000, 0.000, 0.000); force (-0.004, -0.005, 0.003); work (0.000)

Sum of the work: 0.423 eV. Energy above the relaxed shape: 0.521 eV